**Conformers, computed (isolated molecules, atoms numbered as in the SMILES, hydrogens last, ±0.004 eV)**

**CS[C@H]1C=C[C@H](N(C)C)C=C1**

conformer: shape | relative energy (eV)
1: C1-S2-C3-C4 -62°; C5-C6-N7-C8 -70° | 0.000
2: C1-S2-C3-C4 164°; C5-C6-N7-C8 69° | 0.116
3: C1-S2-C3-C4 72°; C5-C6-N7-C8 70° | 0.116
4: C1-S2-C3-C4 -63°; C5-C6-N7-C8 179° | 0.161
5: C1-S2-C3-C4 75°; C5-C6-N7-C8 179° | 0.262

**C#CCCCCC**

1: C2-C3-C4-C5 64°; C3-C4-C5-C6 -180°; C4-C5-C6-C7 -178° | 0.000
2: C2-C3-C4-C5 180°; C3-C4-C5-C6 180°; C4-C5-C6-C7 -180° | 0.003
3: C2-C3-C4-C5 -58°; C3-C4-C5-C6 -62°; C4-C5-C6-C7 -176° | 0.012
4: C2-C3-C4-C5 -180°; C3-C4-C5-C6 -176°; C4-C5-C6-C7 -64° | 0.028
5: C2-C3-C4-C5 176°; C3-C4-C5-C6 65°; C4-C5-C6-C7 175° | 0.029

19
C#CCCCCC conformer 1, 0.000 eV
C 3.185 1.138 0.900
C 2.289 0.474 1.359
C 1.179 -0.308 1.901
C -0.162 0.042 1.252
C -0.211 -0.289 -0.231
C -1.545 0.066 -0.870
C -1.598 -0.303 -2.346
H 3.981 1.719 0.505
H 1.127 -0.142 2.978
H 1.390 -1.369 1.755
H -0.362 1.105 1.398
H -0.950 -0.506 1.775
H -0.017 -1.357 -0.369
H 0.594 0.241 -0.747
H -2.349 -0.445 -0.334
H -1.728 1.136 -0.751
H -1.432 -1.372 -2.483
H -2.563 -0.055 -2.787
H -0.827 0.226 -2.906

19
C#CCCCCC conformer 2, 0.003 eV
C -3.985 -1.471 0.690
C -3.110 -0.717 0.345
C -2.020 0.168 -0.061
C -0.642 -0.440 0.202
C 0.486 0.484 -0.228
C 1.863 -0.107 0.039
C 2.992 0.820 -0.388
H -4.763 -2.128 0.990
H -2.124 0.397 -1.123
H -2.111 1.115 0.474
H -0.565 -1.392 -0.328
H -0.551 -0.667 1.266
H 0.389 0.707 -1.295
H 0.395 1.440 0.297
H 1.955 -0.333 1.104
H 1.951 -1.061 -0.487
H 2.931 1.042 -1.453
H 2.942 1.767 0.150
H 3.967 0.376 -0.193

19
C#CCCCCC conformer 3, 0.012 eV
C -1.536 1.598 -2.314
C -1.330 1.620 -1.126
C -1.047 1.637 0.308
C 0.422 1.332 0.625
C 0.906 -0.008 0.087
C 0.166 -1.212 0.656
C 0.751 -2.527 0.162
H -1.729 1.585 -3.357
H -1.696 0.914 0.803
H -1.311 2.616 0.707
H 0.546 1.361 1.710
H 1.040 2.131 0.211
H 1.971 -0.110 0.310
H 0.814 -0.012 -1.002
H 0.205 -1.177 1.749
H -0.889 -1.162 0.379
H 1.800 -2.616 0.445
H 0.219 -3.383 0.573
H 0.696 -2.588 -0.925

19
C#CCCCCC conformer 4, 0.028 eV
C 1.360 -3.144 -2.138
C 0.780 -2.099 -1.986
C 0.092 -0.828 -1.767
C 0.303 -0.279 -0.356
C -0.425 1.042 -0.153
C -0.175 1.680 1.209
C -0.705 0.856 2.374
H 1.866 -4.066 -2.281
H 0.446 -0.101 -2.500
H -0.975 -0.964 -1.951
H 1.372 -0.144 -0.180
H -0.042 -1.023 0.364
H -0.117 1.738 -0.938
H -1.500 0.885 -0.285
H 0.898 1.846 1.335
H -0.643 2.666 1.226
H -1.768 0.649 2.249
H -0.188 -0.099 2.462
H -0.578 1.386 3.317

**CC(=O)N[C@@](O)(c1nnc[nH]1)[C@@H]1CCCc2ccccc21**

1: C1-C2-N4-C5 -178°; C2-N4-C5-O6 49°; N4-C5-O6-H26 -52°; N4-C5-C7-N8 22°; N4-C5-C12-C13 -47°; hydrogen bond O6-H···O3 1.92 Å | 0.000
2: C1-C2-N4-C5 -179°; C2-N4-C5-O6 49°; N4-C5-O6-H26 -52°; N4-C5-C7-N8 21°; N4-C5-C12-C13 -46°; hydrogen bond O6-H···O3 1.94 Å | 0.012
3: C1-C2-N4-C5 -178°; C2-N4-C5-O6 48°; N4-C5-O6-H26 -52°; N4-C5-C7-N8 11°; N4-C5-C12-C13 -43°; hydrogen bond O6-H···O3 1.93 Å | 0.017
4: C1-C2-N4-C5 -175°; C2-N4-C5-O6 -180°; N4-C5-O6-H26 116°; N4-C5-C7-N8 -123°; N4-C5-C12-C13 -170°; hydrogen bond O6-H···N8 2.01 Å; hydrogen bond N11-H···O3 1.91 Å | 0.057
5: C1-C2-N4-C5 175°; C2-N4-C5-O6 32°; N4-C5-O6-H26 -35°; N4-C5-C7-N8 60°; N4-C5-C12-C13 -178°; hydrogen bond O6-H···O3 1.73 Å | 0.161

**CC(=O)N[C@@](O)(c1nnc[nH]1)[C@H]1CCCc2ccccc21**

1: C1-C2-N4-C5 -177°; C2-N4-C5-O6 30°; N4-C5-O6-H26 -36°; N4-C5-C7-N8 44°; N4-C5-C12-C13 59°; hydrogen bond O6-H···O3 1.78 Å | 0.000
2: C1-C2-N4-C5 175°; C2-N4-C5-O6 47°; N4-C5-O6-H26 -49°; N4-C5-C7-N8 50°; N4-C5-C12-C13 -178°; hydrogen bond O6-H···O3 1.86 Å | 0.015
3: C1-C2-N4-C5 -176°; C2-N4-C5-O6 -52°; N4-C5-O6-H26 48°; N4-C5-C7-N8 35°; N4-C5-C12-C13 -87°; hydrogen bond O6-H···O3 1.92 Å | 0.028
4: C1-C2-N4-C5 -175°; C2-N4-C5-O6 -51°; N4-C5-O6-H26 49°; N4-C5-C7-N8 30°; N4-C5-C12-C13 -83°; hydrogen bond O6-H···O3 1.90 Å | 0.060
5: C1-C2-N4-C5 -177°; C2-N4-C5-O6 179°; N4-C5-O6-H26 109°; N4-C5-C7-N8 -113°; N4-C5-C12-C13 55°; hydrogen bond O6-H···N8 2.03 Å; hydrogen bond N11-H···O3 1.99 Å | 0.078

**Cc1ccc(CSCCl)cc1**

1: C4-C5-C6-S7 72°; C5-C6-S7-C8 57°; C6-S7-C8-Cl9 67° | 0.000
2: C4-C5-C6-S7 88°; C5-C6-S7-C8 178°; C6-S7-C8-Cl9 68° | 0.086
3: C4-C5-C6-S7 112°; C5-C6-S7-C8 -60°; C6-S7-C8-Cl9 87° | 0.121
4: C4-C5-C6-S7 -65°; C5-C6-S7-C8 -59°; C6-S7-C8-Cl9 -180° | 0.170
5: C4-C5-C6-S7 112°; C5-C6-S7-C8 -59°; C6-S7-C8-Cl9 -179° | 0.170

**CC(=O)/C=N/C(=O)CC(C)C**

1: C1-C2-C4-N5 -2°; C4-N5-C6-O7 -60°; N5-C6-C8-C9 -169°; C6-C8-C9-C10 68° | 0.000
2: C1-C2-C4-N5 1°; C4-N5-C6-O7 64°; N5-C6-C8-C9 -171°; C6-C8-C9-C10 -167° | 0.005
3: C1-C2-C4-N5 3°; C4-N5-C6-O7 58°; N5-C6-C8-C9 60°; C6-C8-C9-C10 60° | 0.008